## Reaction energies, calculated (isolated molecules, 298.15 K, ±0.6 to 1.3 kcal/mol)

reaction	type	heat of reaction (kcal/mol)	ΔG (kcal/mol)
COC(C)C(=O)O + methanol (CO) ⇌ COC(=O)C(C)OC + water (O)	esterification with methanol	-5.0	-3.8
COC(C)C(=O)O + methylamine (CN) ⇌ CNC(=O)C(C)OC + water (O)	condensation of the acid with methylamine	-9.7	-9.1
CC(=O)NC1COCO1 + water (O) ⇌ acetic acid (CC(=O)O) + NC1COCO1	hydrolysis of the C(=O)-N bond	2.1	1.2
CC(=O)NC1COCO1 + methane (C) ⇌ ethane (CC) + O=CNC1COCO1	exchange of groups with methane	9.1	9.0
CC(O)(O)c1ccc(C(F)(F)F)cc1 + methane (C) ⇌ ethane (CC) + OC(O)c1ccc(C(F)(F)F)cc1	exchange of groups with methane	8.5	7.2
CC(O)(O)c1ccc(C(F)(F)F)cc1 ⇌ C=C(O)c1ccc(C(F)(F)F)cc1 + water (O)	loss of water	15.4	3.9
COc1ccc(C=CC=CN(C)C)cc1 + water (O) ⇌ COc1ccc(CC(O)C=CN(C)C)cc1	addition of water to the C=C bond	-3.5	8.0
COc1ccc(C=CC=CN(C)C)cc1 + chlorine (ClCl) ⇌ CN(C)C=CC=Cc1ccc(OCCl)cc1 + hydrogen chloride (Cl)	chlorination of a saturated carbon	-30.4	-29.5
N#Cc1ccc(C2CCC([SiH3])C2)cc1 + chlorine (ClCl) ⇌ N#Cc1ccc(C2CCC([SiH3])C2)cc1Cl + hydrogen chloride (Cl)	chlorination of the aromatic ring	-27.5	-26.6
N#Cc1ccc(C2CCC([SiH3])C2)cc1 + methane (C) ⇌ hydrogen cyanide (C#N) + Cc1ccc(C2CCC([SiH3])C2)cc1	exchange of groups with methane	9.6	8.7
CC(=O)Nc1cnnc(F)c1OCC(C(C)(C)C#N)C(N)(O)NO + methane (C) ⇌ acetonitrile (CC#N) + CC(=O)Nc1cnnc(F)c1OCC(C(C)C)C(N)(O)NO	exchange of groups with methane	3.8	0.5
CC(=O)Nc1cnnc(F)c1OCC(C(C)(C)C#N)C(N)(O)NO + nitric acid (O[N+](=O)[O-]) ⇌ CC(=O)Nc1c([N+](=O)[O-])nnc(F)c1OCC(C(C)(C)C#N)C(N)(O)NO + water (O)	nitration of the aromatic ring with nitric acid	-19.0	-18.6
CC(=O)OCC(=O)N(C)CC(F)(F)F + water (O) ⇌ acetic acid (CC(=O)O) + CN(CC(F)(F)F)C(=O)CO	hydrolysis of the C(=O)-O bond	-0.1	-1.5
CC(=O)OCC(=O)N(C)CC(F)(F)F + chlorine (ClCl) ⇌ CC(=O)OC(Cl)C(=O)N(C)CC(F)(F)F + hydrogen chloride (Cl)	chlorination of a saturated carbon	-26.1	-25.0
O=C1OCC(c2ccncc2)C1OC(F)(F)F + chlorine (ClCl) ⇌ O=C1OCC(c2ccncc2Cl)C1OC(F)(F)F + hydrogen chloride (Cl)	chlorination of the aromatic ring	-28.0	-27.0
O=C1OCC(c2ccncc2)C1OC(F)(F)F + nitric acid (O[N+](=O)[O-]) ⇌ O=C1OCC(c2ccnc([N+](=O)[O-])c2)C1OC(F)(F)F + water (O)	nitration of the aromatic ring with nitric acid	-27.3	-25.5